## Calculated deprotonation enthalpies (gas phase, 298.15 K, ±0.02 eV)

### NCP(=O)(O)O

| ion formed | atom | deprotonation enthalpy (eV) |
| --- | --- | --- |
| NCP(=O)([O-])O | O | 14.285 |

### Clc1c[nH]c(Cc2ccccc2)n1

| ion formed | atom | deprotonation enthalpy (eV) |
| --- | --- | --- |
| Clc1c[n-]c(Cc2ccccc2)n1 | N | 14.712 |

### CC(=O)OCC=CCl

| ion formed | atom | deprotonation enthalpy (eV) |
| --- | --- | --- |
| [CH2-]C(=O)OCC=CCl | C | 15.886 |

### C=C=CCC#N

| ion formed | atom | deprotonation enthalpy (eV) |
| --- | --- | --- |
| C=C=C[CH-]C#N | C | 15.446 |

### N#CCC(=O)NCCO

| ion formed | atom | deprotonation enthalpy (eV) |
| --- | --- | --- |
| N#C[CH-]C(=O)NCCO | C | 14.559 |
| N#CCC(=O)[N-]CCO | N | 14.731 |

### O=[N+]([O-])c1nc(Cl)c[nH]1

| ion formed | atom | deprotonation enthalpy (eV) |
| --- | --- | --- |
| O=[N+]([O-])c1nc(Cl)c[n-]1 | N | 13.882 |

### CS(=O)C1CC1Cl

| ion formed | atom | deprotonation enthalpy (eV) |
| --- | --- | --- |
| CS(=O)[C-]1CC1Cl | C | 15.849 |
| [CH2-]S(=O)C1CC1Cl | C | 15.961 |

### CS(=O)(=O)CCC(Cl)CF

| ion formed | atom | deprotonation enthalpy (eV) |
| --- | --- | --- |
| CS(=O)(=O)[CH-]CC(Cl)CF | C | 15.470 |
| [CH2-]S(=O)(=O)CCC(Cl)CF | C | 15.521 |

### C=C(C=CS(C)(=O)=O)NC(C)=O

| ion formed | atom | deprotonation enthalpy (eV) |
| --- | --- | --- |
| C=C(C=CS(C)(=O)=O)[N-]C(C)=O | N | 14.647 |
| C=C(C=CS([CH2-])(=O)=O)NC(C)=O | C | 15.256 |
| C=C(C=CS(C)(=O)=O)NC([CH2-])=O | C | 15.466 |

### NCC1CCOC1

| ion formed | atom | deprotonation enthalpy (eV) |
| --- | --- | --- |
| [NH-]CC1CCOC1 | N | 16.985 |

### CC(OC(O)C=Cc1c(C(C)(C)C)nnc(N)c1F)c1nnco1

| ion formed | atom | deprotonation enthalpy (eV) |
| --- | --- | --- |
| CC(OC([O-])C=Cc1c(C(C)(C)C)nnc(N)c1F)c1nnco1 | O | 15.020 |
| CC(OC(O)C=Cc1c(C(C)(C)C)nnc([NH-])c1F)c1nnco1 | N | 15.116 |